Calculated reaction enthalpies from bond strengths (isolated molecules, 298.15 K, bond dissociation enthalpies in kJ/mol, machine-learned potential, ±2 kJ/mol):

O=CC1CCCCC1C(F)(F)F + hydrogen chloride, Cl → O=CC1CCCCC1Cl + fluoroform, FC(F)F; broken C-C in O=CC1CCCCC1C(F)(F)F 413.3, Cl-H in hydrogen chloride, Cl 431.1; formed C-Cl in O=CC1CCCCC1Cl 356.8, C-H in fluoroform, FC(F)F 446.1; ΔH 844.4 - 802.9 = 41.5 kJ/mol